# Computed tautomers (isolated molecules, 298.15 K, from a machine-learned potential, ±2 kJ/mol)

| tautomer A | tautomer B | ΔH (A to B) (kJ/mol) | ΔG (A to B) (kJ/mol) |
| --- | --- | --- | --- |
| CC(=O)C(O)c1ccccc1 | CC(O)C(=O)c1ccccc1 | -2.4 | 0.3 |
| CC(=O)C(O)c1ccccc1 | CC(O)=C(O)c1ccccc1 | 33.1 | 35.0 |
| CC(=O)C(O)c1ccccc1 | C=C(O)C(O)c1ccccc1 | 59.3 | 61.2 |
| CC(=O)C(O)c1ccco1 | C=C(O)C(O)c1ccco1 | 55.3 | 57.1 |
| CC(=O)C(O)c1ccco1 | CC(O)C(=O)c1ccco1 | -7.2 | -5.4 |
| CC(=O)C(O)c1ccco1 | CC(O)=C(O)c1ccco1 | 27.1 | 27.7 |
| CC(=O)C(O)c1ccncc1 | CC(=O)C(O)=C1C=CNC=C1 | 42.4 | 44.9 |
| CC(=O)C(O)c1ccncc1 | C=C(O)C(O)c1ccncc1 | 57.6 | 59.5 |
| CC(=O)C(O)c1ccncc1 | C=C(O)C(=O)C1C=CNC=C1 | 110.7 | 111.8 |
| CC(=O)C(O)c1ccncc1 | C=C(O)C(O)=C1C=CNC=C1 | 119.9 | 120.3 |
| CC(=O)CC(=O)C(O)c1ccc(C)cc1 | CC(O)=CC(O)C(=O)c1ccc(C)cc1 | 19.4 | 23.9 |
| CC(=O)CC(=O)C(O)c1ccc(C)cc1 | C=C1C=CC(C(O)C(=O)CC(C)=O)C=C1 | 116.6 | 120.6 |
| CC(=O)CC(=O)C(O)c1ccc(C)cc1 | C=C1C=CC(C(O)=C(O)C=C(C)O)C=C1 | 182.5 | 187.9 |
| CC(=O)CC(=O)C(O)c1ccc(C)cc1 | CC(=O)C=C(O)C(O)c1ccc(C)cc1 | -2.0 | 0.4 |
| CC(=O)CCC(=O)C(O)NC(C)=O | CC(=O)NC(O)C(=O)CC=C(C)O | 60.1 | 61.0 |
| CC(=O)CCC(=O)C(O)NC(C)=O | C=C(O)NC(=O)C(O)CC=C(C)O | 93.0 | 100.2 |
| CC(=O)CCC(=O)C(O)NC(C)=O | C=C(O)NC(O)=C(O)CCC(C)=O | 147.0 | 151.7 |
| CC(=O)CCC(=O)C(O)NC(C)=O | C=C(O)CCC(=O)C(O)NC(C)=O | 54.3 | 58.4 |
| CC(=O)NC(O)C(=O)CC(C)C | CC(=O)NC(O)=C(O)CC(C)C | 43.3 | 42.2 |
| CC(=O)NC(O)C(=O)CC(C)C | CC(=O)NC(O)C(O)=CC(C)C | 43.6 | 42.3 |
| CC(=O)NC(O)C(=O)CC(C)C | C=C(O)NC(O)C(O)=CC(C)C | 157.0 | 158.0 |
| CC(=O)NC(O)C(=O)CC(C)C | CC(O)=NC(=O)C(O)CC(C)C | 16.0 | 20.0 |
| CC(=O)NC(O)C(=O)CP(C)C | C=C(O)NC(O)=C(O)CP(C)C | 147.8 | 148.4 |
| CC(=O)NC(O)C(=O)CP(C)C | CC(=O)NC(O)=C(O)CP(C)C | 35.9 | 37.0 |
| CC(=O)NC(O)C(=O)CP(C)C | CC(=O)NC(O)C(O)=CP(C)C | 36.6 | 36.7 |
| CC(=O)NC(O)C(=O)CP(C)C | CC(O)=NC(=O)C(O)CP(C)C | 18.9 | 21.9 |
| CC(=O)NC(O)C(C)=O | C=C(O)NC(O)=C(C)O | 146.6 | 150.1 |
| CC(=O)NC(O)C(C)=O | CC(=O)C(O)N=C(C)O | 46.0 | 48.5 |
| CC(=O)NC(O)C(C)=O | C=C(O)NC(O)C(C)=O | 109.6 | 113.8 |
| CC(=O)NC(O)C(C)=O | CC(=O)N=C(O)C(C)O | 11.4 | 15.9 |